Calculated reaction enthalpies from bond strengths (gas phase, 298.15 K, bond dissociation enthalpies in kJ/mol, machine-learned potential, ±2 kJ/mol):

NC(Br)C(=O)OCC(=O)O + BrBr → O=C(O)Br + NC(Br)C(=O)OCBr; broken C-C in NC(Br)C(=O)OCC(=O)O 375.5, Br-Br in BrBr 192.5; formed C-Br in O=C(O)Br 287.7, C-Br in NC(Br)C(=O)OCBr 283.6; ΔH 568.0 - 571.3 = -3.3 kJ/mol

COc1ccncc1C(N)=O + OO → COc1ccncc1C(=O)O + NO; broken C-N in COc1ccncc1C(N)=O 418.2, O-O in OO 209.5; formed C-O in COc1ccncc1C(=O)O 450.3, N-O in NO 265.9; ΔH 627.7 - 716.2 = -88.5 kJ/mol